Computed bond dissociation enthalpies (gas phase, 298.15 K, from a machine-learned potential, ±0.6 kcal/mol)

CC#CC=Cc1cccc(C(C)=O)c1:

| bond | radicals formed | bond dissociation enthalpy (kcal/mol) |
| --- | --- | --- |
| C-C | CC#CC=Cc1cccc([C]=O)c1 + methyl radical ([CH3]) | 85.1 |
| C-H | [CH2]C#CC=Cc1cccc(C(C)=O)c1 + hydrogen atom ([H]) | 86.6 |
| C-H | [CH2]C(=O)c1cccc(C=CC#CC)c1 + hydrogen atom ([H]) | 96.8 |
| C-C | CC#CC=Cc1c[c]ccc1 + acetyl radical (C[C]=O) | 98.2 |
| C-H | CC#C[C]=Cc1cccc(C(C)=O)c1 + hydrogen atom ([H]) | 100.2 |
| C-H | CC#CC=[C]c1cccc(C(C)=O)c1 + hydrogen atom ([H]) | 106.9 |
| C-H | CC#CC=Cc1[c]c(C(C)=O)ccc1 + hydrogen atom ([H]) | 110.4 |
| C-H | CC#CC=Cc1cc[c]c(C(C)=O)c1 + hydrogen atom ([H]) | 112.0 |
| C-H | CC#CC=Cc1[c]ccc(C(C)=O)c1 + hydrogen atom ([H]) | 112.5 |
| C-H | CC#CC=Cc1c[c]cc(C(C)=O)c1 + hydrogen atom ([H]) | 112.7 |
| C-C | [CH]=CC#CC + CC(=O)c1c[c]ccc1 | 119.5 |
| C-C | methyl radical ([CH3]) + [C]#CC=Cc1cccc(C(C)=O)c1 | 120.8 |
| C-C | [C]#CC + [CH]=Cc1cccc(C(C)=O)c1 | 139.8 |

CC#CC=Cc1cccc(CC(C)=O)c1:

| bond | radicals formed | bond dissociation enthalpy (kcal/mol) |
| --- | --- | --- |
| C-C | [CH2]c1cccc(C=CC#CC)c1 + acetyl radical (C[C]=O) | 72.9 |
| C-H | CC#CC=Cc1cccc([CH]C(C)=O)c1 + hydrogen atom ([H]) | 85.6 |
| C-C | CC#CC=Cc1cccc(C[C]=O)c1 + methyl radical ([CH3]) | 85.9 |
| C-H | [CH2]C#CC=Cc1cccc(CC(C)=O)c1 + hydrogen atom ([H]) | 86.7 |
| C-H | [CH2]C(=O)Cc1cccc(C=CC#CC)c1 + hydrogen atom ([H]) | 97.7 |
| C-C | CC#CC=Cc1c[c]ccc1 + [CH2]C(C)=O | 98.5 |
| C-H | CC#C[C]=Cc1cccc(CC(C)=O)c1 + hydrogen atom ([H]) | 100.9 |
| C-H | CC#CC=[C]c1cccc(CC(C)=O)c1 + hydrogen atom ([H]) | 108.8 |
| C-H | CC#CC=Cc1[c]c(CC(C)=O)ccc1 + hydrogen atom ([H]) | 111.3 |
| C-H | CC#CC=Cc1c[c]cc(CC(C)=O)c1 + hydrogen atom ([H]) | 112.6 |
| C-H | CC#CC=Cc1cc[c]c(CC(C)=O)c1 + hydrogen atom ([H]) | 112.9 |
| C-H | CC#CC=Cc1[c]ccc(CC(C)=O)c1 + hydrogen atom ([H]) | 113.1 |
| C-C | [CH]=CC#CC + CC(=O)Cc1c[c]ccc1 | 120.7 |
| C-C | methyl radical ([CH3]) + [C]#CC=Cc1cccc(CC(C)=O)c1 | 122.1 |
| C-C | [C]#CC + [CH]=Cc1cccc(CC(C)=O)c1 | 140.0 |

CC#CC=Cc1cccc(Cc2ccccc2)c1:

| bond | radicals formed | bond dissociation enthalpy (kcal/mol) |
| --- | --- | --- |
| C-H | CC#CC=Cc1cccc([CH]c2ccccc2)c1 + hydrogen atom ([H]) | 83.2 |
| C-H | [CH2]C#CC=Cc1cccc(Cc2ccccc2)c1 + hydrogen atom ([H]) | 86.5 |
| C-C | CC#CC=Cc1c[c]ccc1 + benzyl radical ([CH2]c1ccccc1) | 92.1 |
| C-C | [CH2]c1cccc(C=CC#CC)c1 + phenyl radical ([c]1ccccc1) | 92.2 |
| C-H | CC#C[C]=Cc1cccc(Cc2ccccc2)c1 + hydrogen atom ([H]) | 100.4 |
| C-H | CC#CC=[C]c1cccc(Cc2ccccc2)c1 + hydrogen atom ([H]) | 107.7 |
| C-H | CC#CC=Cc1[c]c(Cc2ccccc2)ccc1 + hydrogen atom ([H]) | 111.3 |
| C-H | CC#CC=Cc1cccc(Cc2c[c]ccc2)c1 + hydrogen atom ([H]) | 112.4 |
| C-H | CC#CC=Cc1c[c]cc(Cc2ccccc2)c1 + hydrogen atom ([H]) | 112.5 |
| C-H | CC#CC=Cc1cc[c]c(Cc2ccccc2)c1 + hydrogen atom ([H]) | 112.8 |
| C-H | CC#CC=Cc1cccc(Cc2cc[c]cc2)c1 + hydrogen atom ([H]) | 112.9 |
| C-H | CC#CC=Cc1[c]ccc(Cc2ccccc2)c1 + hydrogen atom ([H]) | 113.0 |
| C-H | CC#CC=Cc1cccc(Cc2[c]cccc2)c1 + hydrogen atom ([H]) | 113.2 |
| C-C | [CH]=CC#CC + [c]1cccc(Cc2ccccc2)c1 | 120.5 |
| C-C | methyl radical ([CH3]) + [C]#CC=Cc1cccc(Cc2ccccc2)c1 | 121.4 |
| C-C | [C]#CC + [CH]=Cc1cccc(Cc2ccccc2)c1 | 140.0 |

CC#Cc1cccc(C=CCN)c1:

| bond | radicals formed | bond dissociation enthalpy (kcal/mol) |
| --- | --- | --- |
| C-N | [CH2]C=Cc1cccc(C#CC)c1 + amino radical ([NH2]) | 66.6 |
| C-H | CC#Cc1cccc(C=C[CH]N)c1 + hydrogen atom ([H]) | 73.3 |
| C-H | [CH2]C#Cc1cccc(C=CCN)c1 + hydrogen atom ([H]) | 88.2 |
| C-C | [CH]=Cc1cccc(C#CC)c1 + [CH2]N | 93.8 |
| N-H | CC#Cc1cccc(C=CC[NH])c1 + hydrogen atom ([H]) | 100.2 |
| C-H | CC#Cc1cccc([C]=CCN)c1 + hydrogen atom ([H]) | 104.4 |
| C-H | CC#Cc1cccc(C=[C]CN)c1 + hydrogen atom ([H]) | 107.9 |
| C-H | CC#Cc1cc[c]c(C=CCN)c1 + hydrogen atom ([H]) | 112.4 |
| C-H | CC#Cc1c[c]cc(C=CCN)c1 + hydrogen atom ([H]) | 112.6 |
| C-H | CC#Cc1[c]c(C=CCN)ccc1 + hydrogen atom ([H]) | 113.3 |
| C-H | CC#Cc1[c]ccc(C=CCN)c1 + hydrogen atom ([H]) | 114.1 |
| C-C | CC#Cc1c[c]ccc1 + [CH]=CCN | 116.7 |
| C-C | methyl radical ([CH3]) + [C]#Cc1cccc(C=CCN)c1 | 123.1 |
| C-C | [C]#CC + NCC=Cc1c[c]ccc1 | 139.4 |

CC#Cc1cccc(C=CSC)c1:

| bond | radicals formed | bond dissociation enthalpy (kcal/mol) |
| --- | --- | --- |
| C-S | CC#Cc1cccc(C=C[S])c1 + methyl radical ([CH3]) | 63.9 |
| C-S | [CH]=Cc1cccc(C#CC)c1 + C[S] | 85.3 |
| C-H | [CH2]C#Cc1cccc(C=CSC)c1 + hydrogen atom ([H]) | 88.3 |
| C-H | [CH2]SC=Cc1cccc(C#CC)c1 + hydrogen atom ([H]) | 93.7 |
| C-H | CC#Cc1cccc(C=[C]SC)c1 + hydrogen atom ([H]) | 102.3 |
| C-H | CC#Cc1cccc([C]=CSC)c1 + hydrogen atom ([H]) | 104.5 |
| C-H | CC#Cc1cc[c]c(C=CSC)c1 + hydrogen atom ([H]) | 110.8 |
| C-H | CC#Cc1c[c]cc(C=CSC)c1 + hydrogen atom ([H]) | 112.7 |
| C-H | CC#Cc1[c]c(C=CSC)ccc1 + hydrogen atom ([H]) | 113.0 |
| C-H | CC#Cc1[c]ccc(C=CSC)c1 + hydrogen atom ([H]) | 114.1 |
| C-C | CC#Cc1c[c]ccc1 + [CH]=CSC | 117.1 |
| C-C | methyl radical ([CH3]) + [C]#Cc1cccc(C=CSC)c1 | 123.3 |
| C-C | [C]#CC + CSC=Cc1c[c]ccc1 | 139.4 |

CC#Cc1cccc(C=Cc2ccc(C)cc2)c1:

| bond | radicals formed | bond dissociation enthalpy (kcal/mol) |
| --- | --- | --- |
| C-H | [CH2]c1ccc(C=Cc2cccc(C#CC)c2)cc1 + hydrogen atom ([H]) | 87.4 |
| C-H | [CH2]C#Cc1cccc(C=Cc2ccc(C)cc2)c1 + hydrogen atom ([H]) | 88.3 |
| C-C | CC#Cc1cccc(C=Cc2cc[c]cc2)c1 + methyl radical ([CH3]) | 103.6 |
| C-H | CC#Cc1cccc(C=[C]c2ccc(C)cc2)c1 + hydrogen atom ([H]) | 103.6 |
| C-H | CC#Cc1cccc([C]=Cc2ccc(C)cc2)c1 + hydrogen atom ([H]) | 104.0 |
| C-H | CC#Cc1cccc(C=Cc2[c]cc(C)cc2)c1 + hydrogen atom ([H]) | 111.7 |
| C-H | CC#Cc1cc[c]c(C=Cc2ccc(C)cc2)c1 + hydrogen atom ([H]) | 112.2 |
| C-H | CC#Cc1cccc(C=Cc2c[c]c(C)cc2)c1 + hydrogen atom ([H]) | 112.3 |
| C-H | CC#Cc1c[c]cc(C=Cc2ccc(C)cc2)c1 + hydrogen atom ([H]) | 112.6 |
| C-H | CC#Cc1[c]c(C=Cc2ccc(C)cc2)ccc1 + hydrogen atom ([H]) | 113.0 |
| C-H | CC#Cc1[c]ccc(C=Cc2ccc(C)cc2)c1 + hydrogen atom ([H]) | 114.1 |
| C-C | CC#Cc1c[c]ccc1 + [CH]=Cc1ccc(C)cc1 | 117.2 |
| C-C | [CH]=Cc1cccc(C#CC)c1 + Cc1cc[c]cc1 | 117.5 |
| C-C | methyl radical ([CH3]) + [C]#Cc1cccc(C=Cc2ccc(C)cc2)c1 | 123.2 |
| C-C | [C]#CC + Cc1ccc(C=Cc2c[c]ccc2)cc1 | 139.3 |

CC(=O)C=Cc1cccc(CO)c1:

| bond | radicals formed | bond dissociation enthalpy (kcal/mol) |
| --- | --- | --- |
| C-O | [CH2]c1cccc(C=CC(C)=O)c1 + hydroxyl radical ([OH]) | 81.3 |
| C-H | CC(=O)C=Cc1cccc([CH]O)c1 + hydrogen atom ([H]) | 82.9 |
| C-C | methyl radical ([CH3]) + O=[C]C=Cc1cccc(CO)c1 | 84.2 |
| C-H | [CH2]C(=O)C=Cc1cccc(CO)c1 + hydrogen atom ([H]) | 96.7 |
| C-C | acetyl radical (C[C]=O) + [CH]=Cc1cccc(CO)c1 | 97.8 |
| C-C | CC(=O)C=Cc1c[c]ccc1 + [CH2]O | 99.3 |
| C-H | CC(=O)C=[C]c1cccc(CO)c1 + hydrogen atom ([H]) | 103.2 |
| O-H | CC(=O)C=Cc1cccc(C[O])c1 + hydrogen atom ([H]) | 105.0 |
| C-H | CC(=O)[C]=Cc1cccc(CO)c1 + hydrogen atom ([H]) | 110.9 |
| C-H | CC(=O)C=Cc1[c]ccc(CO)c1 + hydrogen atom ([H]) | 112.7 |
| C-H | CC(=O)C=Cc1c[c]cc(CO)c1 + hydrogen atom ([H]) | 112.8 |
| C-H | CC(=O)C=Cc1[c]c(CO)ccc1 + hydrogen atom ([H]) | 112.9 |
| C-H | CC(=O)C=Cc1cc[c]c(CO)c1 + hydrogen atom ([H]) | 113.1 |
| C-C | [CH]=CC(C)=O + OCc1c[c]ccc1 | 117.0 |

CC(=O)C=Cc1ccccc1:

| bond | radicals formed | bond dissociation enthalpy (kcal/mol) |
| --- | --- | --- |
| C-C | methyl radical ([CH3]) + O=[C]C=Cc1ccccc1 | 84.1 |
| C-H | [CH2]C(=O)C=Cc1ccccc1 + hydrogen atom ([H]) | 96.0 |
| C-C | acetyl radical (C[C]=O) + [CH]=Cc1ccccc1 | 96.8 |
| C-H | CC(=O)C=[C]c1ccccc1 + hydrogen atom ([H]) | 103.0 |
| C-H | CC(=O)[C]=Cc1ccccc1 + hydrogen atom ([H]) | 110.8 |
| C-H | CC(=O)C=Cc1[c]cccc1 + hydrogen atom ([H]) | 112.4 |
| C-H | CC(=O)C=Cc1c[c]ccc1 + hydrogen atom ([H]) | 112.8 |
| C-H | CC(=O)C=Cc1cc[c]cc1 + hydrogen atom ([H]) | 113.0 |
| C-C | [CH]=CC(C)=O + phenyl radical ([c]1ccccc1) | 117.0 |